## Deprotonation enthalpies, calculated (gas phase, 298.15 K, ±0.02 eV)

### NCC1COC(CO)C1

| ion formed | atom | deprotonation enthalpy (eV) |
| --- | --- | --- |
| NCC1COC(C[O-])C1 | O | 16.108 |
| [NH-]CC1COC(CO)C1 | N | 16.792 |

### ON=CC(F)(F)F

| ion formed | atom | deprotonation enthalpy (eV) |
| --- | --- | --- |
| [O-]N=CC(F)(F)F | O | 14.962 |